Calculated positions (Å), relaxed molecules. Atoms in the order of the SMILES, hydrogens last

{"atoms": ["F", "C", "F", "F", "C", "C", "C", "C", "C", "C", "C", "C", "C", "O", "C", "C", "H", "H", "H", "H", "H", "H", "H", "H", "H", "H", "H", "H", "H"],
 "positions": [[3.048, -3.577, 2.239], [1.777, -3.171, 2.333], [1.015, -4.183, 1.888], [1.5, -3.028, 3.634], [1.531, -1.91, 1.564], [0.507, -1.053, 1.951], [0.255, 0.099, 1.215], [1.019, 0.409, 0.091], [0.739, 1.643, -0.724], [-0.01, 1.33, -2.025], [-1.416, 0.774, -1.813], [-2.356, 1.775, -1.208], [-3.481, 1.367, -0.37], [-2.306, 1.936, 0.218], [2.043, -0.462, -0.282], [2.302, -1.617, 0.444], [-0.085, -1.282, 2.825], [-0.548, 0.763, 1.506], [0.165, 2.351, -0.128], [1.686, 2.123, -0.978], [-0.074, 2.241, -2.625], [0.574, 0.612, -2.605], [-1.384, -0.109, -1.173], [-1.829, 0.463, -2.775], [-2.446, 2.721, -1.735], [-3.621, 0.312, -0.168], [-4.364, 1.987, -0.309], [2.653, -0.23, -1.147], [3.104, -2.279, 0.152]]}

Bonds of each atom but hydrogen, with their lengths:
F1: C2 1.338
C2: F1 1.338, F3 1.343, F4 1.338, C5 1.497
F3: C2 1.343
F4: C2 1.338
C5: C2 1.497, C6 1.390, C16 1.391
C6: C5 1.390, C7 1.390, H17 1.080
C7: C6 1.390, C8 1.394, H18 1.082
C8: C7 1.394, C9 1.505, C15 1.395
C9: C8 1.505, C10 1.533, H19 1.089, H20 1.092
C10: C9 1.533, C11 1.527, H21 1.093, H22 1.092
C11: C10 1.527, C12 1.501, H23 1.091, H24 1.092
C12: C11 1.501, C13 1.461, O14 1.436, H25 1.087
C13: C12 1.461, O14 1.432, H26 1.083, H27 1.081
O14: C12 1.436, C13 1.432
C15: C8 1.395, C16 1.389, H28 1.084
C16: C5 1.391, C15 1.389, H29 1.080

Aromatic bonds: C5:C6, C5:C16, C6:C7, C7:C8, C8:C15, C15:C16

SMILES: FC(F)(F)c1ccc(CCC[C@H]2CO2)cc1

---

{"atoms": ["C", "C", "C", "C", "C", "O", "C", "C", "O", "O", "C", "C", "C", "N", "C", "C", "H", "H", "H", "H", "H", "H", "H", "H", "H", "H", "H"],
 "positions": [[0.785, -4.093, 0.48], [0.633, -2.762, 0.531], [-0.431, -2.084, -0.176], [-0.644, -0.753, -0.173], [-1.805, -0.231, -0.958], [-2.639, -0.968, -1.439], [-1.916, 1.269, -1.145], [-0.822, 1.797, -2.035], [-0.04, 1.125, -2.653], [-0.829, 3.142, -2.07], [0.23, 0.193, 0.566], [1.493, 0.536, 0.091], [2.271, 1.424, 0.827], [1.882, 1.981, 1.975], [0.669, 1.647, 2.425], [-0.183, 0.77, 1.766], [1.581, -4.588, 1.017], [0.113, -4.709, -0.101], [1.316, -2.163, 1.12], [-1.122, -2.69, -0.751], [-1.868, 1.798, -0.194], [-2.875, 1.491, -1.611], [-0.122, 3.404, -2.673], [1.855, 0.131, -0.843], [3.256, 1.702, 0.474], [0.366, 2.1, 3.359], [-1.15, 0.532, 2.188]]}

Bonds of each atom but hydrogen, with their lengths:
C1: C2 1.341, H17 1.080, H18 1.081
C2: C1 1.341, C3 1.446, H19 1.083
C3: C2 1.446, C4 1.348, H20 1.084
C4: C3 1.348, C5 1.496, C11 1.485
C5: C4 1.496, O6 1.212, C7 1.516
O6: C5 1.212
C7: C5 1.516, C8 1.506, H21 1.089, H22 1.089
C8: C7 1.506, O9 1.202, O10 1.345
O9: C8 1.202
O10: C8 1.345, H23 0.965
C11: C4 1.485, C12 1.392, C16 1.394
C12: C11 1.392, C13 1.391, H24 1.080
C13: C12 1.391, N14 1.334, H25 1.083
N14: C13 1.334, C15 1.336
C15: N14 1.336, C16 1.389, H26 1.081
C16: C11 1.394, C15 1.389, H27 1.082

Double bonds: C1=C2, C3=C4, C5=O6, C8=O9
Aromatic bonds: C11:C12, C11:C16, C12:C13, C13:N14, N14:C15, C15:C16

C3=C4 E: C2 and C5 on opposite sides

SMILES: C=C/C=C(/C(=O)CC(=O)O)c1ccncc1

---

{"atoms": ["C", "O", "C", "C", "C", "C", "O", "C", "C", "O", "C", "H", "H", "H", "H", "H", "H", "H", "H", "H", "H", "H", "H"],
 "positions": [[2.615, -2.995, -1.491], [1.663, -1.992, -1.754], [0.754, -1.846, -0.686], [-0.238, -0.769, -1.039], [-1.159, -0.338, 0.09], [-0.642, 0.897, 0.091], [-0.827, 2.074, 0.764], [-1.765, 2.117, 1.754], [-1.828, 3.493, 2.34], [-2.427, 1.174, 2.082], [0.339, 0.685, -1.019], [2.137, -3.971, -1.366], [3.188, -2.77, -0.586], [3.292, -3.034, -2.34], [0.235, -2.796, -0.501], [1.287, -1.572, 0.235], [-0.74, -1.016, -1.976], [-1.924, -0.84, 0.656], [-2.11, 4.205, 1.567], [-0.846, 3.78, 2.71], [-2.553, 3.508, 3.145], [0.16, 1.263, -1.923], [1.392, 0.744, -0.747]]}

Bonds of each atom but hydrogen, with their lengths:
C1: O2 1.408, H12 1.094, H13 1.095, H14 1.087
O2: C1 1.408, C3 1.410
C3: O2 1.410, C4 1.506, H15 1.098, H16 1.099
C4: C3 1.506, C5 1.519, C11 1.564, H17 1.091
C5: C4 1.519, C6 1.339, H18 1.076
C6: C5 1.339, O7 1.368, C11 1.496
O7: C6 1.368, C8 1.364
C8: O7 1.364, C9 1.497, O10 1.198
C9: C8 1.497, H19 1.088, H20 1.088, H21 1.083
O10: C8 1.198
C11: C4 1.564, C6 1.496, H22 1.088, H23 1.089

Double bonds: C5=C6, C8=O10

SMILES: COC[C@H]1C=C(OC(C)=O)C1

---

{"atoms": ["O", "C", "N", "C", "C", "F", "F", "C", "C", "C", "O", "H", "H", "H", "H", "H", "H", "H"],
 "positions": [[-1.978, 1.549, -0.704], [-0.931, 1.148, -0.279], [-0.088, 1.6, 0.706], [0.81, 0.45, 0.645], [2.238, 0.827, 0.373], [2.966, -0.299, 0.166], [2.763, 1.457, 1.456], [-0.005, -0.051, -0.577], [-0.616, -1.408, -0.43], [-2.048, -1.63, -0.622], [-1.48, -1.553, 0.695], [-0.265, 2.245, 1.458], [0.758, -0.215, 1.507], [2.353, 1.483, -0.49], [0.523, 0.047, -1.525], [0.061, -2.243, -0.577], [-2.39, -2.616, -0.905], [-2.674, -0.791, -0.892]]}

Bonds of each atom but hydrogen, with their lengths:
O1: C2 1.199
C2: O1 1.199, N3 1.373, C8 1.544
N3: C2 1.373, C4 1.460, H12 1.006
C4: N3 1.460, C5 1.502, C8 1.552, H13 1.090
C5: C4 1.502, F6 1.357, F7 1.358, H14 1.090
F6: C5 1.357
F7: C5 1.358
C8: C2 1.544, C4 1.552, C9 1.495, H15 1.090
C9: C8 1.495, C10 1.462, O11 1.426, H16 1.085
C10: C9 1.462, O11 1.436, H17 1.081, H18 1.081
O11: C9 1.426, C10 1.436

Double bond: O1=C2

C4 [C@H]: H13, C5, C8 anticlockwise seen from N3

SMILES: O=C1N[C@H](C(F)F)[C@H]1[C@@H]1CO1

---

{"atoms": ["Si", "Si", "O", "C", "O", "C", "C", "C", "C", "C", "C", "H", "H", "H", "H", "H", "H", "H", "H", "H", "H", "H", "H"],
 "positions": [[-1.956, -1.377, 0.993], [-1.966, 0.728, 2.003], [-0.609, 1.638, 1.715], [-0.396, 2.278, 0.492], [-0.54, 1.412, -0.605], [0.456, 0.49, -0.819], [1.494, 0.243, 0.073], [2.444, -0.727, -0.247], [2.358, -1.446, -1.43], [1.308, -1.192, -2.31], [0.358, -0.229, -2.008], [-0.691, -2.09, 1.263], [-2.168, -1.285, -0.464], [-3.071, -2.151, 1.585], [-3.158, 1.49, 1.561], [-1.997, 0.577, 3.468], [0.607, 2.703, 0.513], [-1.141, 3.055, 0.329], [1.554, 0.767, 1.014], [3.247, -0.923, 0.448], [3.096, -2.199, -1.664], [1.23, -1.745, -3.235], [-0.462, -0.017, -2.677]]}

Bonds of each atom but hydrogen, with their lengths:
Si1: Si2 2.335, H12 1.477, H13 1.475, H14 1.481
Si2: Si1 2.335, O3 1.659, H15 1.482, H16 1.473
O3: Si2 1.659, C4 1.397
C4: O3 1.397, O5 1.405, H17 1.090, H18 1.089
O5: C4 1.405, C6 1.374
C6: O5 1.374, C7 1.391, C11 1.393
C7: C6 1.391, C8 1.395, H19 1.079
C8: C7 1.395, C9 1.387, H20 1.080
C9: C8 1.387, C10 1.393, H21 1.080
C10: C9 1.393, C11 1.386, H22 1.081
C11: C6 1.393, C10 1.386, H23 1.079

Aromatic bonds: C6:C7, C6:C11, C7:C8, C8:C9, C9:C10, C10:C11

SMILES: [SiH3][SiH2]OCOc1ccccc1

---

{"atoms": ["N", "C", "C", "C", "C", "C", "C", "Cl", "C", "H", "H", "H", "H", "H", "H", "H", "H"],
 "positions": [[2.072, -1.455, 1.102], [1.21, -0.65, 0.354], [1.666, 0.006, -0.791], [0.789, 0.757, -1.563], [-0.55, 0.865, -1.211], [-1.013, 0.21, -0.073], [-2.445, 0.326, 0.333], [-2.694, 1.705, 1.463], [-0.135, -0.543, 0.701], [1.804, -1.562, 2.065], [3.044, -1.204, 1.021], [2.706, -0.079, -1.077], [1.158, 1.26, -2.446], [-1.23, 1.454, -1.81], [-2.79, -0.558, 0.861], [-3.09, 0.517, -0.519], [-0.502, -1.05, 1.586]]}

Bonds of each atom but hydrogen, with their lengths:
N1: C2 1.397, H10 1.005, H11 1.007
C2: N1 1.397, C3 1.396, C9 1.393
C3: C2 1.396, C4 1.389, H12 1.082
C4: C3 1.389, C5 1.389, H13 1.081
C5: C4 1.389, C6 1.392, H14 1.081
C6: C5 1.392, C7 1.493, C9 1.392
C7: C6 1.493, Cl8 1.800, H15 1.086, H16 1.086
Cl8: C7 1.800
C9: C2 1.393, C6 1.392, H17 1.084

Aromatic bonds: C2:C3, C2:C9, C3:C4, C4:C5, C5:C6, C6:C9

SMILES: Nc1cccc(CCl)c1